Calculated conformers (gas phase, atoms numbered as in the SMILES, hydrogens last, ±0.1 kcal/mol):

**C=CN1CCCC[C@@H]2CCO[C@H]21**

conformer: shape; relative energy (kcal/mol)
1: C1-C2-N3-C4 174°; 0.00
2: C1-C2-N3-C4 7°; 0.42
3: C1-C2-N3-C4 9°; 0.44
4: C1-C2-N3-C4 -3°; 1.75

**O=C(O)N(Cl)c1ccc([N+](=O)[O-])cc1**

conformer: shape | relative energy (kcal/mol)
1: O1-C2-O3-H15 0°; O1-C2-N4-Cl5 -7°; C2-N4-C6-C7 124°; C8-C9-N10-O11 -179° | 0.00
2: O1-C2-O3-H15 0°; O1-C2-N4-Cl5 -180°; C2-N4-C6-C7 -1°; C8-C9-N10-O11 0° | 0.05
3: O1-C2-O3-H15 0°; O1-C2-N4-Cl5 0°; C2-N4-C6-C7 179°; C8-C9-N10-O11 -180° | 2.63
4: O1-C2-O3-H15 180°; O1-C2-N4-Cl5 -180°; C2-N4-C6-C7 0°; C8-C9-N10-O11 1° | 3.73
5: O1-C2-O3-H15 -173°; O1-C2-N4-Cl5 -2°; C2-N4-C6-C7 -143°; C8-C9-N10-O11 0° | 5.10

19
O=C(O)N(Cl)c1ccc([N+](=O)[O-])cc1 conformer 1, 0.00 kcal/mol
O 0.35 -1.22 -4.08
C 0.51 -0.84 -2.96
O 1.61 -0.21 -2.51
N -0.42 -0.98 -1.94
Cl -1.92 -1.59 -2.42
C -0.32 -0.43 -0.64
C -1.34 0.39 -0.15
C -1.25 0.92 1.13
C -0.13 0.63 1.89
N -0.03 1.19 3.24
O 0.97 0.93 3.89
O -0.96 1.89 3.63
C 0.89 -0.19 1.43
C 0.78 -0.73 0.16
H 2.20 -0.15 -3.27
H -2.20 0.60 -0.77
H -2.02 1.56 1.53
H 1.73 -0.40 2.06
H 1.56 -1.38 -0.22

19
O=C(O)N(Cl)c1ccc([N+](=O)[O-])cc1 conformer 2, 0.05 kcal/mol
O -2.32 -0.32 2.23
C -2.23 0.83 1.89
O -3.00 1.81 2.39
N -1.34 1.31 0.94
Cl -1.38 2.97 0.62
C -0.39 0.52 0.23
C -0.26 -0.85 0.46
C 0.68 -1.58 -0.25
C 1.49 -0.95 -1.17
N 2.49 -1.72 -1.91
O 2.57 -2.92 -1.67
O 3.18 -1.13 -2.73
C 1.38 0.41 -1.41
C 0.44 1.14 -0.71
H -3.57 1.37 3.03
H -0.89 -1.35 1.18
H 0.79 -2.64 -0.08
H 2.02 0.88 -2.14
H 0.36 2.20 -0.90

19
O=C(O)N(Cl)c1ccc([N+](=O)[O-])cc1 conformer 3, 2.63 kcal/mol
O -3.95 1.36 -1.12
C -3.01 0.68 -0.80
O -3.09 -0.64 -0.61
N -1.74 1.19 -0.58
Cl -1.69 2.87 -0.83
C -0.52 0.55 -0.21
C 0.64 1.32 -0.07
C 1.84 0.75 0.29
C 1.89 -0.61 0.53
N 3.16 -1.23 0.91
O 3.17 -2.44 1.11
O 4.14 -0.50 1.01
C 0.76 -1.40 0.41
C -0.44 -0.83 0.04
H -4.01 -0.86 -0.79
H 0.61 2.38 -0.26
H 2.73 1.34 0.39
H 0.83 -2.46 0.60
H -1.31 -1.46 -0.04

19
O=C(O)N(Cl)c1ccc([N+](=O)[O-])cc1 conformer 4, 3.73 kcal/mol
O 2.37 -1.32 -1.86
C 2.81 -1.08 -0.77
O 4.08 -1.35 -0.46
N 2.03 -0.50 0.25
Cl 2.80 -0.21 1.74
C 0.66 -0.14 0.15
C -0.08 -0.35 -1.03
C -1.41 0.02 -1.08
C -2.02 0.59 0.02
N -3.43 0.98 -0.05
O -4.03 0.75 -1.09
O -3.92 1.50 0.94
C -1.31 0.81 1.19
C 0.02 0.44 1.26
H 4.28 -1.10 0.44
H 0.39 -0.79 -1.89
H -1.98 -0.14 -1.98
H -1.81 1.25 2.04
H 0.55 0.61 2.17

**C#CC[C@@H](O)CC(=O)COC(F)(F)F**

1: C2-C3-C4-O5 177°; C3-C4-O5-H19 -172°; C3-C4-C6-C7 -179°; C4-C6-C7-O8 2°; C6-C7-C9-O10 13°; hydrogen bond O5-H···O8 2.14 Å | 0.00
2: C2-C3-C4-O5 178°; C3-C4-O5-H19 -173°; C3-C4-C6-C7 179°; C4-C6-C7-O8 6°; C6-C7-C9-O10 -11°; hydrogen bond O5-H···O8 2.14 Å | 0.01
3: C2-C3-C4-O5 177°; C3-C4-O5-H19 67°; C3-C4-C6-C7 -65°; C4-C6-C7-O8 -11°; C6-C7-C9-O10 18°; hydrogen bond O5-H···O8 2.09 Å | 0.84
4: C2-C3-C4-O5 -60°; C3-C4-O5-H19 52°; C3-C4-C6-C7 71°; C4-C6-C7-O8 -1°; C6-C7-C9-O10 13° | 1.50
5: C2-C3-C4-O5 68°; C3-C4-O5-H19 -170°; C3-C4-C6-C7 -179°; C4-C6-C7-O8 0°; C6-C7-C9-O10 14°; hydrogen bond O5-H···O8 2.17 Å | 1.89

**CP(C)[C@@]12CCCC[C@@]1(S(=O)(=O)CC(F)(F)F)CO[C@H]2C(N)=O**

1: C1-P2-C4-C5 40°; C8-C9-S10-O11 -94°; C9-S10-C13-C14 -108°; S10-C13-C14-F15 180°; O19-C20-C21-N22 -22°; P2 on C4 axial; C20 on C4 equatorial; S10 on C9 axial; C18 on C9 equatorial | 0.00
2: C1-P2-C4-C5 41°; C8-C9-S10-O11 41°; C9-S10-C13-C14 135°; S10-C13-C14-F15 174°; O19-C20-C21-N22 -22°; P2 on C4 axial; C20 on C4 equatorial; S10 on C9 axial; C18 on C9 equatorial | 0.46
3: C1-P2-C4-C5 42°; C8-C9-S10-O11 -64°; C9-S10-C13-C14 158°; S10-C13-C14-F15 48°; O19-C20-C21-N22 -23°; P2 on C4 axial; C20 on C4 equatorial; S10 on C9 axial; C18 on C9 equatorial | 1.39

**CP(C)[C@@]12CCCC[C@]1(S(=O)(=O)CC(F)(F)F)CO[C@H]2C(N)=O**

1: C1-P2-C4-C5 59°; C8-C9-S10-O11 -165°; C9-S10-C13-C14 171°; S10-C13-C14-F15 54°; O19-C20-C21-N22 4°; P2 on C4 equatorial; C20 on C4 axial; S10 on C9 axial; C18 on C9 equatorial | 0.00
2: C1-P2-C4-C5 47°; C8-C9-S10-O11 -62°; C9-S10-C13-C14 163°; S10-C13-C14-F15 49°; O19-C20-C21-N22 18°; P2 on C4 axial; C20 on C4 equatorial; S10 on C9 equatorial; C18 on C9 axial; hydrogen bond N22-H···O12 2.18 Å | 0.05
3: C1-P2-C4-C5 61°; C8-C9-S10-O11 71°; C9-S10-C13-C14 -72°; S10-C13-C14-F15 63°; O19-C20-C21-N22 5°; P2 on C4 equatorial; C20 on C4 axial; S10 on C9 axial; C18 on C9 equatorial | 0.50
4: C1-P2-C4-C5 37°; C8-C9-S10-O11 -49°; C9-S10-C13-C14 60°; S10-C13-C14-F15 30°; O19-C20-C21-N22 -15°; P2 on C4 equatorial; C20 on C4 axial; S10 on C9 axial; C18 on C9 equatorial | 1.20
5: C1-P2-C4-C5 -63°; C8-C9-S10-O11 68°; C9-S10-C13-C14 -160°; S10-C13-C14-F15 74°; O19-C20-C21-N22 9°; P2 on C4 equatorial; C20 on C4 axial; S10 on C9 axial; C18 on C9 equatorial | 2.04

**Cl[C@@H](CC[C@@H]1CO1)C1CC1**

1: Cl1-C2-C3-C4 -66°; C2-C3-C4-C5 -70°; C3-C4-C5-C6 145°; Cl1-C2-C8-C9 82° | 0.00
2: Cl1-C2-C3-C4 -174°; C2-C3-C4-C5 180°; C3-C4-C5-C6 145°; Cl1-C2-C8-C9 146° | 0.89
3: Cl1-C2-C3-C4 65°; C2-C3-C4-C5 -180°; C3-C4-C5-C6 141°; Cl1-C2-C8-C9 84° | 1.04
4: Cl1-C2-C3-C4 -175°; C2-C3-C4-C5 179°; C3-C4-C5-C6 -93°; Cl1-C2-C8-C9 145° | 1.18
5: Cl1-C2-C3-C4 -66°; C2-C3-C4-C5 -68°; C3-C4-C5-C6 146°; Cl1-C2-C8-C9 33° | 1.19